**Calculated conformers (isolated molecules, atoms numbered as in the SMILES, hydrogens last, ±0.1 kcal/mol)**

CCC(=O)c1cccc(CC)c1:

conformer: shape, ΔE (kcal/mol)
- 1: C1-C2-C3-O4 0°; C2-C3-C5-C6 0°; C8-C9-C10-C11 -90°, 0.00
- 2: C1-C2-C3-O4 0°; C2-C3-C5-C6 180°; C8-C9-C10-C11 -90°, 0.15
- 3: C1-C2-C3-O4 0°; C2-C3-C5-C6 0°; C8-C9-C10-C11 -165°, 0.72
- 4: C1-C2-C3-O4 0°; C2-C3-C5-C6 1°; C8-C9-C10-C11 -21°, 0.92

CCC(=O)c1cccc(Cl)c1:

- 1: C1-C2-C3-O4 0°; C2-C3-C5-C6 179°, 0.00
- 2: C1-C2-C3-O4 0°; C2-C3-C5-C6 0°, 0.08
- 3: C1-C2-C3-O4 -100°; C2-C3-C5-C6 -176°, 1.09
- 4: C1-C2-C3-O4 -98°; C2-C3-C5-C6 3°, 1.20

CCC(=O)c1cccc(S)c1:

- 1: C1-C2-C3-O4 1°; C2-C3-C5-C6 0°; C8-C9-S10-H20 -179°, 0.00
- 2: C1-C2-C3-O4 3°; C2-C3-C5-C6 0°; C8-C9-S10-H20 0°, 0.33
- 3: C1-C2-C3-O4 -1°; C2-C3-C5-C6 -179°; C8-C9-S10-H20 0°, 0.35
- 4: C1-C2-C3-O4 99°; C2-C3-C5-C6 -4°; C8-C9-S10-H20 179°, 1.09
- 5: C1-C2-C3-O4 100°; C2-C3-C5-C6 174°; C8-C9-S10-H20 -6°, 1.43

CCCC(=O)c1cccc(C(F)(F)F)c1:

- 1: C1-C2-C3-C4 180°; C2-C3-C4-O5 0°; C3-C4-C6-C7 -180°; C9-C10-C11-F12 -147°, 0.00
- 2: C1-C2-C3-C4 -180°; C2-C3-C4-O5 0°; C3-C4-C6-C7 180°; C9-C10-C11-F12 -69°, 0.02
- 3: C1-C2-C3-C4 -71°; C2-C3-C4-O5 -9°; C3-C4-C6-C7 -174°; C9-C10-C11-F12 -92°, 0.13
- 4: C1-C2-C3-C4 71°; C2-C3-C4-O5 10°; C3-C4-C6-C7 174°; C9-C10-C11-F12 148°, 0.14
- 5: C1-C2-C3-C4 180°; C2-C3-C4-O5 0°; C3-C4-C6-C7 -1°; C9-C10-C11-F12 -100°, 0.35

CCCC(=O)c1cccc(C(N)=O)c1:

- 1: C1-C2-C3-C4 179°; C2-C3-C4-O5 2°; C3-C4-C6-C7 -3°; C9-C10-C11-N12 -166°; C10-C11-N12-H25 17°, 0.00
- 2: C1-C2-C3-C4 -72°; C2-C3-C4-O5 -8°; C3-C4-C6-C7 4°; C9-C10-C11-N12 167°; C10-C11-N12-H25 -17°, 0.09
- 3: C1-C2-C3-C4 72°; C2-C3-C4-O5 6°; C3-C4-C6-C7 0°; C9-C10-C11-N12 165°; C10-C11-N12-H25 -17°, 0.12
- 4: C1-C2-C3-C4 180°; C2-C3-C4-O5 1°; C3-C4-C6-C7 178°; C9-C10-C11-N12 19°; C10-C11-N12-H25 172°, 0.21
- 5: C1-C2-C3-C4 -71°; C2-C3-C4-O5 -9°; C3-C4-C6-C7 -174°; C9-C10-C11-N12 -18°; C10-C11-N12-H25 -22°, 0.32

CCCC(=O)c1cccc(CN)c1:

- 1: C1-C2-C3-C4 179°; C2-C3-C4-O5 1°; C3-C4-C6-C7 177°; C9-C10-C11-N12 140°; C10-C11-N12-H26 -68°, 0.00
- 2: C1-C2-C3-C4 180°; C2-C3-C4-O5 -2°; C3-C4-C6-C7 0°; C9-C10-C11-N12 -43°; C10-C11-N12-H26 176°, 0.02
- 3: C1-C2-C3-C4 73°; C2-C3-C4-O5 6°; C3-C4-C6-C7 -2°; C9-C10-C11-N12 -43°; C10-C11-N12-H26 -66°, 0.09
- 4: C1-C2-C3-C4 180°; C2-C3-C4-O5 1°; C3-C4-C6-C7 -1°; C9-C10-C11-N12 -92°; C10-C11-N12-H26 57°, 0.31
- 5: C1-C2-C3-C4 71°; C2-C3-C4-O5 9°; C3-C4-C6-C7 -7°; C9-C10-C11-N12 -92°; C10-C11-N12-H26 -59°, 0.41